**Isomers (computed, isolated molecules, 298.15 K)**

C9H10F3NOS (±1 kJ/mol)

isomer: ΔH relative to the lowest isomer listed (kJ/mol)
CN(/C=C/c1cccs1)COC(F)(F)F: 0
CN(/C=C\c1cccs1)COC(F)(F)F: 18

C6H12N4O (±0.9 kJ/mol)

CN(C)[C@H]1ON(C#N)C[C@@H]1N: 0
CN(C)[C@H]1ON(C#N)C[C@H]1N: 3

C3H7N3O (±0.7 kJ/mol)

N/C=N/CC(N)=O: 0
N/C=N\CC(N)=O: 1

C9H15NO3 (±2 kJ/mol)

C=CCC/N=C(\CCC(=O)O)OC: 0
CO/C(CC1CCC1)=N/CC(=O)O: 16
C=CCC/N=C(\CC(=O)OC)OC: 49
CO/C(COC(C)=O)=N/CC1CC1: 72
COCCC(=O)O/N=C/C1CCC1: 215

C6H11NO2S (±1.9 kJ/mol)

CS[C@H](CC=O)CC(N)=O: 0
CSC[C@H](C=O)NC(C)=O: 11
CC(=O)CCN(C=O)CS: 17
CSCN(C=O)CC(C)=O: 30
CSCC(=N)OCC(C)=O: 64
CSCN(C=O)C[C@H]1CO1: 153
COC[C@H](C#N)C[S@@](C)=O: 180
COCC[C@H](C#N)[S@@](C)=O: 180
C=C[C@H](CCS)C[N+](=O)[O-]: 335
C=C(C)[C@H](C[S@](C)=O)N=O: 368
C=CC[C@H](C[S@@](C)=O)N=O: 380
C=CCC[C@H](N=O)[S@](C)=O: 388

C10H12ClNO (±2 kJ/mol)

CC(=O)C[C@H](N)c1ccc(Cl)cc1: 0
CC(=O)[C@H](N)Cc1ccc(Cl)cc1: 6
Nc1ccc([C@H](O)/C=C/CCl)cc1: 62
NC[C@H](O)/C=C/c1ccc(Cl)cc1: 63
OCC/C=N/Cc1ccc(Cl)cc1: 72
NCCO/C=C/c1ccc(Cl)cc1: 102
N[C@H](Cc1ccc(Cl)cc1)[C@@H]1CO1: 123
C=C[C@H](N/C=C\CCl)c1ccco1: 201

C9H14N2O2 (±1 kJ/mol)

CC(=O)NCC(=O)/N=C/C1CCC1: 0
CC(=O)NCC(=O)/N=C\C1CCC1: 2

C8H9N3O4S (±1.1 kJ/mol)

COC(=O)c1ccn(C(N)=O)c1/C(S)=N/O: 0
COC(=O)c1ccn(C(N)=O)c1/C(S)=N\O: 13